Relaxed molecules: calculated positions (bohr); atoms in the order of the SMILES, hydrogens last

O=CC(=O)CCC(=O)B(O)O

Double bonds: O1=C2, C3=O4, C7=O8

Angles: O1–C2–C3 123°, C2–C3–O4 118°, C2–C3–C5 118°, O4–C3–C5 124°, C3–C5–C6 110°, C5–C6–C7 111°, C6–C7–O8 121°, C6–C7–B9 122°, O8–C7–B9 117°, C7–B9–O10 120°, C7–B9–O11 118°, O10–B9–O11 122°

O1: at (-1.431, 3.123, 5.653)
C2: at (-0.059, 3.922, 4.021)
C3: at (-0.267, 3.088, 1.272)
O4: at (1.168, 4.030, -0.243)
C5: at (-2.176, 1.090, 0.631)
C6: at (-1.108, -1.549, 1.246)
C7: at (1.261, -2.053, -0.259)
O8: at (3.324, -2.175, 0.778)
B9: at (1.211, -2.390, -3.278)
O10: at (-1.031, -2.355, -4.515)
O11: at (3.431, -2.734, -4.480)
H12: at (1.448, 5.313, 4.375)
H13: at (-3.882, 1.385, 1.743)
H14: at (-2.611, 1.234, -1.374)
H15: at (-0.676, -1.712, 3.252)
H16: at (-2.540, -2.942, 0.742)
H17: at (-0.845, -2.582, -6.305)
H18: at (4.788, -2.696, -3.264)

O=C(O)C[C@H]1C=C[C@H](Cc2ccccc2)C=C1

Double bonds: O1=C2, C6=C7, C16=C17
Aromatic bonds: C10:C11, C10:C15, C11:C12, C12:C13, C13:C14, C14:C15

Angles: O1–C2–O3 122°, O1–C2–C4 126°, O3–C2–C4 112°, C2–C4–C5 113°, C4–C5–C6 111°, C4–C5–C17 110°, C6–C5–C17 112°, C5–C6–C7 124°, C6–C7–C8 124°, C7–C8–C9 110°, C7–C8–C16 112°, C9–C8–C16 111°, C8–C9–C10 113°, C9–C10–C11 121°, C9–C10–C15 120°, C11–C10–C15 118°, C10–C11–C12 121°, C11–C12–C13 120°, C12–C13–C14 120°, C13–C14–C15 120°, C10–C15–C14 121°, C8–C16–C17 124°, C5–C17–C16 124°

O1: at (8.171, -4.317, -4.090)
C2: at (8.671, -2.669, -2.605)
O3: at (10.981, -2.435, -1.551)
C4: at (6.909, -0.622, -1.722)
C5: at (4.144, -1.117, -2.417)
C6: at (3.140, -3.391, -1.050)
C7: at (1.160, -3.324, 0.505)
C8: at (-0.385, -1.009, 1.029)
C9: at (-3.181, -1.494, 0.343)
C10: at (-4.900, 0.615, 1.158)
C11: at (-5.870, 2.341, -0.579)
C12: at (-7.404, 4.328, 0.205)
C13: at (-7.988, 4.617, 2.747)
C14: at (-7.033, 2.906, 4.501)
C15: at (-5.505, 0.925, 3.709)
C16: at (0.621, 1.261, -0.330)
C17: at (2.604, 1.201, -1.885)
H18: at (11.996, -3.781, -2.249)
H19: at (7.562, 1.136, -2.589)
H20: at (7.126, -0.386, 0.313)
H21: at (4.107, -1.508, -4.450)
H22: at (4.122, -5.156, -1.369)
H23: at (0.561, -5.049, 1.434)
H24: at (-0.341, -0.628, 3.066)
H25: at (-3.771, -3.255, 1.243)
H26: at (-3.314, -1.773, -1.696)
H27: at (-5.417, 2.124, -2.563)
H28: at (-8.141, 5.647, -1.170)
H29: at (-9.180, 6.159, 3.360)
H30: at (-7.485, 3.111, 6.484)
H31: at (-4.775, -0.407, 5.080)
H32: at (-0.372, 3.027, -0.039)
H33: at (3.196, 2.927, -2.818)

C/N=C(\CS(C)(=O)=O)C(C)C

Double bonds: N2=C3, S5=O7, S5=O8

Angles: C1–N2–C3 123°, N2–C3–C4 126°, N2–C3–C9 119°, C4–C3–C9 115°, C3–C4–S5 113°, C4–S5–C6 104°, C4–S5–O7 107°, C4–S5–O8 108°, C6–S5–O7 108°, C6–S5–O8 108°, O7–S5–O8 120°, C3–C9–C10 109°, C3–C9–C11 113°, C10–C9–C11 111°

C1: at (-2.684, 0.607, -3.825)
N2: at (-0.287, -0.216, -2.799)
C3: at (0.483, 0.431, -0.615)
C4: at (-0.931, 2.093, 1.238)
S5: at (-2.650, 0.328, 3.549)
C6: at (-4.855, -1.437, 1.775)
O7: at (-4.014, 2.113, 5.061)
O8: at (-0.942, -1.421, 4.719)
C9: at (3.071, -0.410, 0.260)
C10: at (4.964, 1.706, -0.303)
C11: at (3.901, -2.875, -0.955)
H12: at (-3.719, 2.000, -2.707)
H13: at (-3.891, -1.045, -4.082)
H14: at (-2.343, 1.390, -5.695)
H15: at (0.385, 3.179, 2.394)
H16: at (-2.267, 3.390, 0.375)
H17: at (-6.113, -0.157, 0.780)
H18: at (-3.850, -2.677, 0.484)
H19: at (-5.901, -2.538, 3.161)
H20: at (2.963, -0.671, 2.304)
H21: at (6.815, 1.230, 0.466)
H22: at (4.388, 3.507, 0.518)
H23: at (5.149, 1.958, -2.338)
H24: at (5.748, -3.424, -0.234)
H25: at (4.015, -2.679, -2.998)
H26: at (2.567, -4.387, -0.538)

CS/C(CCCO)=N/O

Double bond: C3=N8

Angles: C1–S2–C3 101°, S2–C3–C4 115°, S2–C3–N8 118°, C4–C3–N8 127°, C3–C4–C5 112°, C4–C5–C6 114°, C5–C6–O7 113°, C3–N8–O9 111°

C1: at (1.895, -1.660, -5.583)
S2: at (1.212, 1.239, -3.956)
C3: at (1.481, 0.297, -0.799)
C4: at (0.837, 2.306, 1.096)
C5: at (-2.022, 2.580, 1.486)
C6: at (-3.288, 0.178, 2.424)
O7: at (-2.324, -0.636, 4.782)
N8: at (2.133, -1.987, -0.341)
O9: at (2.231, -2.464, 2.302)
H10: at (0.558, -3.119, -5.036)
H11: at (3.804, -2.282, -5.164)
H12: at (1.708, -1.242, -7.584)
H13: at (1.759, 1.860, 2.879)
H14: at (1.603, 4.096, 0.424)
H15: at (-2.908, 3.153, -0.287)
H16: at (-2.341, 4.080, 2.862)
H17: at (-5.296, 0.530, 2.698)
H18: at (-3.106, -1.321, 1.009)
H19: at (-0.721, -1.425, 4.443)
H20: at (2.788, -4.190, 2.340)

CC(=O)O[C@@H]1COC(=O)[C@H]1O

Double bonds: C2=O3, C8=O9

Angles: C1–C2–O3 126°, C1–C2–O4 111°, O3–C2–O4 123°, C2–O4–C5 115°, O4–C5–C6 113°, O4–C5–C10 110°, C6–C5–C10 102°, C5–C6–O7 105°, C6–O7–C8 110°, O7–C8–O9 124°, O7–C8–C10 110°, O9–C8–C10 126°, C5–C10–C8 102°, C5–C10–O11 114°, C8–C10–O11 112°

C1: at (1.177, 4.081, 4.397)
C2: at (1.670, 1.757, 2.862)
O3: at (3.507, 0.425, 2.991)
O4: at (-0.260, 1.297, 1.251)
C5: at (-0.024, -0.970, -0.180)
C6: at (2.033, -0.822, -2.211)
O7: at (1.128, -2.359, -4.276)
C8: at (-1.356, -2.812, -4.000)
O9: at (-2.558, -4.187, -5.333)
C10: at (-2.375, -1.368, -1.740)
O11: at (-4.295, -2.687, -0.504)
H12: at (-0.436, 3.746, 5.628)
H13: at (2.834, 4.522, 5.516)
H14: at (0.704, 5.651, 3.160)
H15: at (0.290, -2.564, 1.083)
H16: at (3.833, -1.579, -1.604)
H17: at (2.265, 1.118, -2.866)
H18: at (-3.029, 0.479, -2.421)
H19: at (-5.114, -3.723, -1.759)

CCC/C(Cl)=N/C

Double bond: C4=N6

Angles: C1–C2–C3 113°, C2–C3–C4 113°, C3–C4–Cl5 113°, C3–C4–N6 125°, Cl5–C4–N6 122°, C4–N6–C7 121°

C1: at (-2.702, -0.585, 2.850)
C2: at (0.105, -0.812, 3.429)
C3: at (1.657, -1.578, 1.115)
C4: at (1.399, 0.231, -1.042)
Cl5: at (2.598, 3.305, -0.334)
N6: at (0.435, -0.305, -3.133)
C7: at (0.243, 1.566, -5.127)
H8: at (-3.055, 0.903, 1.469)
H9: at (-3.440, -2.343, 2.069)
H10: at (-3.773, -0.137, 4.549)
H11: at (0.411, -2.233, 4.890)
H12: at (0.821, 0.971, 4.171)
H13: at (3.650, -1.707, 1.621)
H14: at (1.039, -3.410, 0.410)
H15: at (-0.682, 3.279, -4.456)
H16: at (2.120, 2.081, -5.802)
H17: at (-0.833, 0.771, -6.680)

CS(=O)(=O)[SiH2]Cc1ccc(C(F)(F)F)cc1

Double bonds: S2=O3, S2=O4
Aromatic bonds: C7:C8, C7:C16, C8:C9, C9:C10, C10:C15, C15:C16

Angles: C1–S2–O3 108°, C1–S2–O4 107°, C1–S2–Si5 108°, O3–S2–O4 120°, O3–S2–Si5 107°, O4–S2–Si5 108°, S2–Si5–C6 108°, Si5–C6–C7 112°, C6–C7–C8 121°, C6–C7–C16 121°, C8–C7–C16 119°, C7–C8–C9 121°, C8–C9–C10 120°, C9–C10–C11 120°, C9–C10–C15 120°, C11–C10–C15 120°, C10–C11–F12 112°, C10–C11–F13 111°, C10–C11–F14 112°, F12–C11–F13 107°, F12–C11–F14 108°, F13–C11–F14 107°, C10–C15–C16 120°, C7–C16–C15 121°

C1: at (-2.489, 3.445, 2.184)
S2: at (-2.700, 4.902, -0.827)
O3: at (-0.200, 5.787, -1.490)
O4: at (-4.773, 6.673, -0.715)
Si5: at (-3.708, 1.937, -3.597)
C6: at (-0.749, 0.220, -4.482)
C7: at (0.518, -0.929, -2.213)
C8: at (2.620, 0.229, -1.119)
C9: at (3.736, -0.781, 1.031)
C10: at (2.755, -2.966, 2.110)
C11: at (3.889, -4.007, 4.487)
F12: at (6.337, -3.428, 4.702)
F13: at (2.732, -3.087, 6.549)
F14: at (3.690, -6.523, 4.604)
C15: at (0.661, -4.142, 1.042)
C16: at (-0.445, -3.123, -1.106)
H17: at (-1.909, 4.948, 3.466)
H18: at (-1.073, 1.955, 2.130)
H19: at (-4.339, 2.725, 2.708)
H20: at (-4.820, 3.374, -5.696)
H21: at (-5.567, 0.275, -2.355)
H22: at (0.500, 1.573, -5.406)
H23: at (-1.236, -1.233, -5.867)
H24: at (3.356, 1.952, -1.935)
H25: at (5.370, 0.122, 1.856)
H26: at (-0.088, -5.849, 1.874)
H27: at (-2.068, -4.050, -1.938)

CO/C=C(\CF)C1CC1

Double bond: C3=C4

Angles: C1–O2–C3 114°, O2–C3–C4 123°, C3–C4–C5 121°, C3–C4–C7 122°, C5–C4–C7 117°, C4–C5–F6 109°, C4–C7–C8 122°, C4–C7–C9 119°, C8–C7–C9 60°, C7–C8–C9 60°, C7–C9–C8 60°

C1: at (5.877, -1.969, 0.189)
O2: at (4.045, -0.107, 0.783)
C3: at (1.676, -0.703, -0.011)
C4: at (-0.141, 1.023, -0.303)
C5: at (0.366, 3.767, 0.092)
F6: at (-0.236, 5.100, -2.107)
C7: at (-2.756, 0.313, -1.026)
C8: at (-3.886, -2.185, -0.305)
C9: at (-4.779, 0.192, 0.977)
H10: at (7.615, -1.412, 1.120)
H11: at (6.185, -2.073, -1.845)
H12: at (5.290, -3.822, 0.887)
H13: at (1.323, -2.700, -0.321)
H14: at (2.340, 4.119, 0.523)
H15: at (-0.833, 4.534, 1.584)
H16: at (-3.373, 1.084, -2.817)
H17: at (-5.136, -3.081, -1.644)
H18: at (-2.761, -3.469, 0.807)
H19: at (-6.630, 0.908, 0.513)
H20: at (-4.189, 0.476, 2.910)